# Heats of reaction, calculated (gas phase, 298.15 K, ±3 kJ/mol)

reaction	heat of reaction (kJ/mol)	Gibbs energy of reaction (kJ/mol)
N#CCc1cnco1 + chlorine, ClCl → N#CCc1cnc(Cl)o1 + hydrogen chloride, Cl	-113.4	-110.6